**Bond strengths, calculated (gas phase, 298.15 K, ±0.5 kcal/mol)**

OC(=CC(F)F)Cc1cccs1:

bond,radicals formed,bond dissociation enthalpy (kcal/mol)
C-O,hydroxyl radical ([OH]) + FC(F)C=[C]Cc1cccs1,110.7
C-C,[CH]=C(O)Cc1cccs1 + F[CH]F,108.1
C-F,OC(=C[CH]F)Cc1cccs1 + fluorine atom ([F]),105.0
C-C,O[C]=CC(F)F + [CH2]c1cccs1,88.0
C-C,[CH2]C(O)=CC(F)F + [c]1cccs1,96.7
O-H,[O]C(=CC(F)F)Cc1cccs1 + hydrogen atom ([H]),86.9
C-H,OC(=[C]C(F)F)Cc1cccs1 + hydrogen atom ([H]),115.5
C-H,OC(=C[C](F)F)Cc1cccs1 + hydrogen atom ([H]),92.7
C-H,OC([CH]c1cccs1)=CC(F)F + hydrogen atom ([H]),80.5
C-H,OC(=CC(F)F)Cc1[c]ccs1 + hydrogen atom ([H]),115.6
C-H,OC(=CC(F)F)Cc1c[c]cs1 + hydrogen atom ([H]),115.5
C-H,OC(=CC(F)F)Cc1cc[c]s1 + hydrogen atom ([H]),117.7

OC(=CC1CC1)Cc1ccc(Cl)cc1:

bond,radicals formed,bond dissociation enthalpy (kcal/mol)
C-O,hydroxyl radical ([OH]) + Clc1ccc(C[C]=CC2CC2)cc1,110.8
C-C,[CH]=C(O)Cc1ccc(Cl)cc1 + [CH]1CC1,112.9
C-C,O[C]=CC1CC1 + [CH2]c1ccc(Cl)cc1,91.4
C-C,[CH2]C(O)=CC1CC1 + Clc1cc[c]cc1,91.1
C-Cl,OC(=CC1CC1)Cc1cc[c]cc1 + chlorine atom ([Cl]),97.1
O-H,[O]C(=CC1CC1)Cc1ccc(Cl)cc1 + hydrogen atom ([H]),79.6
C-H,OC(=[C]C1CC1)Cc1ccc(Cl)cc1 + hydrogen atom ([H]),110.0
C-H,OC(=C[C]1CC1)Cc1ccc(Cl)cc1 + hydrogen atom ([H]),93.8
C-H,OC(=CC1[CH]C1)Cc1ccc(Cl)cc1 + hydrogen atom ([H]),109.1
C-H,OC([CH]c1ccc(Cl)cc1)=CC1CC1 + hydrogen atom ([H]),83.6
C-H,OC(=CC1CC1)Cc1[c]cc(Cl)cc1 + hydrogen atom ([H]),113.0
C-H,OC(=CC1CC1)Cc1c[c]c(Cl)cc1 + hydrogen atom ([H]),114.3

OC(=CC1CCC1)CS:

bond,radicals formed,bond dissociation enthalpy (kcal/mol)
C-O,hydroxyl radical ([OH]) + SC[C]=CC1CCC1,109.4
C-C,[CH]=C(O)CS + [CH]1CCC1,105.1
C-C,O[C]=CC1CCC1 + [CH2]S,96.8
C-S,[CH2]C(O)=CC1CCC1 + sulfanyl radical ([SH]),62.3
O-H,[O]C(=CC1CCC1)CS + hydrogen atom ([H]),82.1
C-H,OC(=[C]C1CCC1)CS + hydrogen atom ([H]),111.6
C-H,OC(=C[C]1CCC1)CS + hydrogen atom ([H]),84.3
C-H,OC(=CC1[CH]CC1)CS + hydrogen atom ([H]),100.7
C-H,OC(=CC1C[CH]C1)CS + hydrogen atom ([H]),100.4
C-H,OC([CH]S)=CC1CCC1 + hydrogen atom ([H]),83.8
S-H,OC(=CC1CCC1)C[S] + hydrogen atom ([H]),87.6

OC(=CCF)Cc1ccc(C(F)(F)F)cc1:

bond,radicals formed,bond dissociation enthalpy (kcal/mol)
C-O,hydroxyl radical ([OH]) + FCC=[C]Cc1ccc(C(F)(F)F)cc1,110.8
C-C,[CH]=C(O)Cc1ccc(C(F)(F)F)cc1 + [CH2]F,105.1
C-F,[CH2]C=C(O)Cc1ccc(C(F)(F)F)cc1 + fluorine atom ([F]),97.5
C-C,O[C]=CCF + [CH2]c1ccc(C(F)(F)F)cc1,90.9
C-C,[CH2]C(O)=CCF + FC(F)(F)c1cc[c]cc1,91.2
C-C,OC(=CCF)Cc1cc[c]cc1 + F[C](F)F,110.8
C-F,OC(=CCF)Cc1ccc([C](F)F)cc1 + fluorine atom ([F]),119.4
O-H,[O]C(=CCF)Cc1ccc(C(F)(F)F)cc1 + hydrogen atom ([H]),85.3
C-H,OC(=[C]CF)Cc1ccc(C(F)(F)F)cc1 + hydrogen atom ([H]),112.5
C-H,OC(=C[CH]F)Cc1ccc(C(F)(F)F)cc1 + hydrogen atom ([H]),84.3
C-H,OC([CH]c1ccc(C(F)(F)F)cc1)=CCF + hydrogen atom ([H]),84.7
C-H,OC(=CCF)Cc1[c]cc(C(F)(F)F)cc1 + hydrogen atom ([H]),113.5
C-H,OC(=CCF)Cc1c[c]c(C(F)(F)F)cc1 + hydrogen atom ([H]),114.1

OC(=CCl)CBr:

bond,radicals formed,bond dissociation enthalpy (kcal/mol)
C-O,hydroxyl radical ([OH]) + ClC=[C]CBr,110.9
C-Cl,[CH]=C(O)CBr + chlorine atom ([Cl]),98.4
C-C,O[C]=CCl + [CH2]Br,103.4
C-Br,[CH2]C(O)=CCl + bromine atom ([Br]),56.0
O-H,[O]C(=CCl)CBr + hydrogen atom ([H]),84.2
C-H,OC(=[C]Cl)CBr + hydrogen atom ([H]),113.9
C-H,OC([CH]Br)=CCl + hydrogen atom ([H]),87.9

OC(=CCl)COc1ccccc1:

bond,radicals formed,bond dissociation enthalpy (kcal/mol)
C-O,hydroxyl radical ([OH]) + ClC=[C]COc1ccccc1,111.7
C-Cl,[CH]=C(O)COc1ccccc1 + chlorine atom ([Cl]),98.4
C-C,O[C]=CCl + [CH2]Oc1ccccc1,101.6
C-O,[CH2]C(O)=CCl + phenoxy radical ([O]c1ccccc1),52.1
C-O,[O]CC(O)=CCl + phenyl radical ([c]1ccccc1),101.3
O-H,[O]C(=CCl)COc1ccccc1 + hydrogen atom ([H]),83.2
C-H,OC(=[C]Cl)COc1ccccc1 + hydrogen atom ([H]),114.4
C-H,OC([CH]Oc1ccccc1)=CCl + hydrogen atom ([H]),85.5
C-H,OC(=CCl)COc1[c]cccc1 + hydrogen atom ([H]),112.7
C-H,OC(=CCl)COc1c[c]ccc1 + hydrogen atom ([H]),112.6
C-H,OC(=CCl)COc1cc[c]cc1 + hydrogen atom ([H]),113.7

OC(=CF)C[SiH3]:

bond,radicals formed,bond dissociation enthalpy (kcal/mol)
C-O,hydroxyl radical ([OH]) + FC=[C]C[SiH3],108.9
C-F,[CH]=C(O)C[SiH3] + fluorine atom ([F]),123.7
C-C,O[C]=CF + [CH2][SiH3],103.9
C-Si,[CH2]C(O)=CF + [SiH3],73.7
O-H,[O]C(=CF)C[SiH3] + hydrogen atom ([H]),80.6
C-H,OC(=[C]F)C[SiH3] + hydrogen atom ([H]),117.5
C-H,OC([CH][SiH3])=CF + hydrogen atom ([H]),86.6
Si-H,OC(=CF)C[SiH2] + hydrogen atom ([H]),92.9

OC(=COC(F)(F)F)CC1CCC1:

bond,radicals formed,bond dissociation enthalpy (kcal/mol)
C-O,hydroxyl radical ([OH]) + FC(F)(F)OC=[C]CC1CCC1,112.1
C-O,[CH]=C(O)CC1CCC1 + [O]C(F)(F)F,111.2
C-O,[O]C=C(O)CC1CCC1 + F[C](F)F,67.9
C-F,OC(=CO[C](F)F)CC1CCC1 + fluorine atom ([F]),128.2
C-C,O[C]=COC(F)(F)F + [CH2]C1CCC1,107.0
C-C,[CH2]C(O)=COC(F)(F)F + [CH]1CCC1,78.8
O-H,[O]C(=COC(F)(F)F)CC1CCC1 + hydrogen atom ([H]),82.8
C-H,OC(=[C]OC(F)(F)F)CC1CCC1 + hydrogen atom ([H]),115.7
C-H,OC([CH]C1CCC1)=COC(F)(F)F + hydrogen atom ([H]),87.4
C-H,OC(=COC(F)(F)F)C[C]1CCC1 + hydrogen atom ([H]),99.3
C-H,OC(=COC(F)(F)F)CC1[CH]CC1 + hydrogen atom ([H]),100.4
C-H,OC(=COC(F)(F)F)CC1C[CH]C1 + hydrogen atom ([H]),100.1